Vibrations (computed, isolated molecules, harmonic)

**NC(=O)/C=C/[C@H](C=O)c1ccc(Cl)cc1, C11H10ClNO2**

Frequencies (harmonic, cm-1): 30, 35, 43, 56, 90, 118, 139, 178, 190, 206, 240, 286, 319, 346, 415, 418, 441, 497, 549, 558, 631, 635, 662, 687, 737, 776, 793, 843, 847, 873, 907, 960, 972, 986, 998, 1016, 1037, 1082, 1094, 1121, 1124, 1200, 1207, 1240, 1282, 1302, 1318, 1327, 1347, 1394, 1416, 1440, 1531, 1620, 1628, 1646, 1709, 1765, 1781, 2934, 2998, 3167, 3177, 3178, 3182, 3213, 3214, 3609, 3749
Zero-point energy: 118.0 kcal/mol
Entropy at 298.15 K (vibrations below 60 cm^-1 counted as 60): 517.0 J/(mol K)
Rotational constants (GHz): 0.779, 0.270, 0.223

**NC(=O)/C=C\[C@H](C=O)c1ccc(Cl)cc1, C11H10ClNO2**

Frequencies (harmonic, cm-1): 22, 39, 58, 64, 71, 144, 167, 175, 202, 210, 278, 306, 327, 362, 394, 416, 457, 502, 528, 574, 630, 646, 658, 723, 745, 762, 805, 828, 843, 852, 871, 939, 970, 991, 1004, 1031, 1037, 1087, 1119, 1124, 1126, 1202, 1208, 1253, 1258, 1303, 1315, 1326, 1346, 1412, 1442, 1467, 1529, 1620, 1628, 1642, 1694, 1745, 1773, 2942, 3091, 3160, 3174, 3180, 3199, 3212, 3214, 3612, 3753
Zero-point energy: 118.3 kcal/mol
Entropy at 298.15 K (vibrations below 60 cm^-1 counted as 60): 512.4 J/(mol K)
Rotational constants (GHz): 0.826, 0.284, 0.229

**NC(=O)/C=C\[C@H](C=O)c1ccncc1, C10H10N2O2**

Frequencies (harmonic, cm-1): 22, 40, 56, 69, 102, 152, 158, 198, 201, 260, 333, 348, 376, 384, 501, 539, 552, 598, 653, 678, 712, 755, 766, 802, 826, 839, 873, 894, 943, 984, 1005, 1005, 1010, 1029, 1085, 1096, 1109, 1124, 1210, 1240, 1246, 1258, 1288, 1302, 1327, 1376, 1414, 1447, 1467, 1529, 1609, 1629, 1641, 1695, 1746, 1775, 2946, 3091, 3162, 3170, 3176, 3182, 3187, 3211, 3615, 3756
Zero-point energy: 116.9 kcal/mol
Entropy at 298.15 K (vibrations below 60 cm^-1 counted as 60): 484.9 J/(mol K)
Rotational constants (GHz): 0.928, 0.503, 0.371

**NC(=O)/C=C\CC=O, C5H7NO2**

Frequencies (harmonic, cm-1): 18, 56, 77, 147, 151, 224, 338, 339, 504, 549, 625, 664, 747, 767, 824, 849, 942, 994, 1057, 1060, 1104, 1225, 1244, 1313, 1339, 1408, 1423, 1471, 1627, 1695, 1751, 1783, 2940, 3047, 3070, 3164, 3185, 3618, 3759
Zero-point energy: 73.0 kcal/mol
Entropy at 298.15 K (vibrations below 60 cm^-1 counted as 60): 396.0 J/(mol K)
Rotational constants (GHz): 6.926, 0.926, 0.821